## Computed conformers (isolated molecules, atoms numbered as in the SMILES, hydrogens last, ±0.4 kJ/mol)

### CCn1nccc1N(C)C

conformer	shape	relative energy (kJ/mol)
1	C1-C2-N3-N4 -68°; C6-C7-N8-C9 -23°	0.00
2	C1-C2-N3-N4 84°; C6-C7-N8-C9 -27°	1.38

### CCn1ncnc1C(=O)N(CN)c1cnc2c(n1)CCNC2

conformer	shape	relative energy (kJ/mol)
1	C1-C2-N3-N4 -80°; N6-C7-C8-O9 139°; C7-C8-N10-C11 -6°; C8-N10-C11-N12 92°; N10-C11-N12-H31 -65°	0.00
2	C1-C2-N3-N4 -82°; N6-C7-C8-O9 -139°; C7-C8-N10-C11 -175°; C8-N10-C11-N12 -73°; N10-C11-N12-H31 62°	6.09
3	C1-C2-N3-N4 -81°; N6-C7-C8-O9 141°; C7-C8-N10-C11 171°; C8-N10-C11-N12 -67°; N10-C11-N12-H31 64°	7.98
4	C1-C2-N3-N4 -82°; N6-C7-C8-O9 146°; C7-C8-N10-C11 -17°; C8-N10-C11-N12 -79°; N10-C11-N12-H31 67°	8.31
5	C1-C2-N3-N4 -102°; N6-C7-C8-O9 -152°; C7-C8-N10-C11 -169°; C8-N10-C11-N12 -77°; N10-C11-N12-H31 -60°	9.46

### CCn1ncnc1[C@](C)(c1c(C(C)=O)ccc(Cl)c1O)[Si](C)(C)C

conformer	shape	relative energy (kJ/mol)
1	C1-C2-N3-N4 -69°; N6-C7-C8-C9 -111°; C7-C8-C10-C11 135°; C10-C11-C12-C13 117°; C17-C19-O20-H39 178°; hydrogen bond O20-H···N6 2.10 Å	0.00
2	C1-C2-N3-N4 -70°; N6-C7-C8-C9 -100°; C7-C8-C10-C11 139°; C10-C11-C12-C13 120°; C17-C19-O20-H39 2°	0.73
3	C1-C2-N3-N4 33°; N6-C7-C8-C9 -7°; C7-C8-C10-C11 20°; C10-C11-C12-C13 67°; C17-C19-O20-H39 -5°	3.41
4	C1-C2-N3-N4 -64°; N6-C7-C8-C9 -109°; C7-C8-C10-C11 133°; C10-C11-C12-C13 -115°; C17-C19-O20-H39 177°; hydrogen bond O20-H···N6 2.20 Å	5.09

### CCn1nnc(C(=O)Oc2nn[nH]n2)c1OC

conformer	shape	relative energy (kJ/mol)
1	C1-C2-N3-N4 -96°; N5-C6-C7-O8 167°; C6-C7-O9-C10 179°; C7-O9-C10-N11 92°; C6-C15-O16-C17 -31°	0.00
2	C1-C2-N3-N4 -95°; N5-C6-C7-O8 169°; C6-C7-O9-C10 175°; C7-O9-C10-N11 -87°; C6-C15-O16-C17 -35°	0.71
3	C1-C2-N3-N4 -91°; N5-C6-C7-O8 -151°; C6-C7-O9-C10 35°; C7-O9-C10-N11 43°; C6-C15-O16-C17 22°	6.97
4	C1-C2-N3-N4 -93°; N5-C6-C7-O8 -20°; C6-C7-O9-C10 173°; C7-O9-C10-N11 -96°; C6-C15-O16-C17 -40°	9.25